# Reaction enthalpies from bond strengths, calculated (gas phase, 298.15 K, bond dissociation enthalpies in kcal/mol, machine-learned potential, ±0.5 kcal/mol)

COC(C)=NCN + S → CS + CC(O)=NCN
Broken: C-O in COC(C)=NCN 71.6, S-H in S 90.9
Formed: C-S in CS 74.4, O-H in CC(O)=NCN 96.2
ΔH = 162.5 - 170.6 = -8.1 kcal/mol